Conformers of CC(C)[N@@]1C[C@@H]1[C@H]1CO1 (calculated, isolated molecules, atoms numbered as in the SMILES, hydrogens last, from a machine-learned potential, ±0.4 kJ/mol):

conformer: shape, relative energy (kJ/mol)
1: C1-C2-N4-C5 -153°; C5-C6-C7-C8 121°, 0.00
2: C1-C2-N4-C5 -154°; C5-C6-C7-C8 7°, 5.88
3: C1-C2-N4-C5 85°; C5-C6-C7-C8 -21°, 6.31
4: C1-C2-N4-C5 -165°; C5-C6-C7-C8 12°, 21.32